**Calculated bonds broken and formed (isolated molecules, 298.15 K, bond dissociation enthalpies in kcal/mol, machine-learned potential, ±0.6 kcal/mol)**

N#Cc1cccnc1Cc1ccccc1 + OO → Oc1ccccc1 + N#Cc1cccnc1CO; broken C-C in N#Cc1cccnc1Cc1ccccc1 92.2, O-O in OO 50.1; formed C-O in Oc1ccccc1 111.3, C-O in N#Cc1cccnc1CO 83.4; ΔH 142.3 - 194.7 = -52.4 kcal/mol